Computed positions (Å), a relaxed molecule. Atoms in the order of the SMILES, hydrogens last

C=C[C@@H](NC(C)=O)OC/C=C/CC(C)=O:

C1: at (-2.874, 1.252, 0.325)
C2: at (-2.878, 0.058, -0.262)
C3: at (-1.778, -0.522, -1.107)
N4: at (-0.609, 0.312, -1.093)
C5: at (0.496, 0.076, -1.862)
C6: at (0.296, -0.723, -3.122)
O7: at (1.589, 0.510, -1.532)
O8: at (-1.533, -1.885, -0.751)
C9: at (-1.155, -2.130, 0.605)
C10: at (0.216, -1.608, 0.900)
C11: at (0.471, -0.682, 1.820)
C12: at (1.783, 0.022, 1.918)
C13: at (1.663, 1.457, 1.423)
C14: at (2.946, 2.166, 1.113)
O15: at (0.579, 1.983, 1.272)
H16: at (-3.726, 1.576, 0.905)
H17: at (-2.040, 1.936, 0.250)
H18: at (-3.735, -0.597, -0.160)
H19: at (-2.133, -0.613, -2.134)
H20: at (-0.388, 0.772, -0.219)
H21: at (0.004, -1.743, -2.872)
H22: at (1.229, -0.730, -3.673)
H23: at (-0.492, -0.289, -3.736)
H24: at (-1.199, -3.214, 0.701)
H25: at (-1.881, -1.692, 1.296)
H26: at (1.009, -1.947, 0.242)
H27: at (-0.337, -0.306, 2.439)
H28: at (2.549, -0.482, 1.325)
H29: at (2.157, 0.074, 2.946)
H30: at (3.268, 1.813, 0.131)
H31: at (3.723, 1.919, 1.836)
H32: at (2.782, 3.238, 1.072)

C3 [C@@H]: H19, N4, O8 clockwise seen from C2
C10=C11 E: C9 and C12 on opposite sides